# Geometry (computed, gas phase, Å, at the energy minimum)

## C[S@](=O)CC(O)(O)c1ccc(N)cc1, C9H13NO3S

Rotational constants (GHz): 1.631, 0.281, 0.276

27
C9H13NO3S
H 0.2472 2.6308 -1.0975
C 0.3405 -0.4963 -1.6286
H 1.2828 -2.0759 -4.7840
H -2.8621 0.0206 4.3070
C 0.6004 0.7643 -0.7948
C -0.0410 0.6288 0.5700
H 2.3940 0.8303 -1.4757
C -2.0266 0.6771 1.9513
H 0.6916 -0.1445 3.7927
C -1.2769 0.3209 3.0750
C 0.9229 -2.0029 -3.7611
N -1.8794 0.2339 4.3305
S 0.9536 -0.2661 -3.3151
H -1.3910 -0.3521 4.9865
H -3.0911 0.8467 2.0512
H -0.7290 -0.6960 -1.6932
C 0.7050 0.2698 1.6892
H 0.8598 -1.3407 -1.1763
C -1.4132 0.8265 0.7168
H 1.7693 0.1202 1.5873
C 0.0964 0.1211 2.9284
H -2.0034 1.1146 -0.1428
H -0.1005 -2.3701 -3.6988
O 1.9639 0.9796 -0.6144
H 1.5808 -2.5493 -3.0886
O 0.0085 1.8116 -1.5414
O 2.3974 0.0972 -3.1736

## COC(=O)[C@H]1COC(=O)[C@@H]1C(C)C, C9H14O4

Rotational constants (GHz): 1.196, 0.604, 0.468

27
C9H14O4
C 0.3961 0.8751 -0.2445
O 1.6592 -0.5714 -1.6150
O -0.3849 2.9297 0.6209
H -1.1424 -2.7146 1.2362
H 2.7828 -1.8116 -2.7388
H 1.0210 -2.0300 -2.9467
H -0.1342 0.4013 3.0957
C -1.0687 -0.5585 1.3831
C 0.5177 0.1250 -1.5445
C -0.9433 0.6484 0.4553
O -1.9228 2.1945 2.0705
H -2.0707 -0.4950 1.8131
C 1.8271 -1.3102 -2.8331
H -0.2614 -1.3508 3.2166
H -1.7159 0.5857 -0.3193
H 1.3406 2.8513 -0.4717
C -1.1745 1.9702 1.1663
C -0.9526 -1.8565 0.5924
H 0.0526 -1.9731 0.1818
C 0.3583 2.3889 -0.4775
H -0.1609 2.6226 -1.4069
O -0.3059 0.1545 -2.4235
H 1.2274 0.6174 0.4077
H 1.8260 -0.6351 -3.6842
H -1.6621 -1.8864 -0.2347
C -0.0658 -0.5275 2.5307
H 0.9573 -0.6438 2.1701